**Computed tautomeric equilibria (gas phase, 298.15 K, ±2 kJ/mol)**

tautomer A: tautomer B; ΔH (A to B) (kJ/mol); ΔG (A to B) (kJ/mol); B at equilibrium (%)
- CC(=O)CC(C)CNC(C)=O: CC(=O)CC(C)CN=C(C)O; 60.5; 59.8; <1
- CC(=O)CC(C)CNC(C)=O: C=C(O)CC(C)CNC(=C)O; 163.8; 169.9; <1
- CC(=O)CC(C)CNC(C)=O: CC(O)=CC(C)CN=C(C)O; 90.5; 94.2; <1
- CC(=O)CC(C)CNC(C)=O: C=C(O)NCC(C)C=C(C)O; 148.3; 152.6; <1